Computed binding of pairs of molecules (isolated molecules, best geometry found, against the relaxed molecules far apart, ±0.4 kJ/mol)

pair: interaction energy (kJ/mol) | closest contact
CSCCF with C=O: -19 | H···O 2.67 Å
C=CC/C=N/O with S: -20 | H···H 2.26 Å
c1ccoc1 with OO: -22 | O···H 1.95 Å

16
CSCCF and C=O, interaction energy -19 kJ/mol
C -2.0479 0.2001 -1.0696
S -2.0844 -1.1290 0.1486
C -0.3190 -1.2712 0.4894
C 0.1271 -0.2051 1.4595
F 1.5126 -0.2853 1.6360
H -1.6149 1.1099 -0.6632
H -1.4871 -0.1061 -1.9491
H -3.0811 0.3916 -1.3488
H 0.2348 -1.1920 -0.4447
H -0.1532 -2.2609 0.9113
H -0.0927 0.7912 1.0819
H -0.3364 -0.3392 2.4342
C 2.3474 1.0723 -0.6662
O 1.2657 1.2370 -1.1749
H 2.9344 0.1600 -0.8398
H 2.7947 1.8268 -0.0048

16
C=CC/C=N/O and S, interaction energy -20 kJ/mol
C -0.4441 1.2363 3.0963
C -0.6824 0.6335 1.9335
C 0.3531 -0.1115 1.1412
C 0.5781 0.5270 -0.1919
N 0.2827 -0.1121 -1.2528
O 0.5415 0.6512 -2.3929
H 0.5385 1.2136 3.5492
H -1.2243 1.7629 3.6261
H -1.6754 0.6758 1.5003
H 1.2909 -0.1287 1.6999
H 0.0377 -1.1418 0.9733
H 0.9683 1.5403 -0.2507
H 0.2718 0.0612 -3.1086
S -0.7263 -2.1083 -3.8353
H 0.4401 -2.7462 -3.9730
H -0.5502 -1.9532 -2.5145

13
c1ccoc1 and OO, interaction energy -22 kJ/mol
C -0.3724 1.8664 0.2493
C -0.7235 1.7733 -1.1381
C -0.5441 0.4793 -1.4867
O -0.1036 -0.2440 -0.4177
C -0.0066 0.6225 0.6333
H -0.3907 2.7428 0.8711
H -1.0608 2.5633 -1.7842
H -0.6726 -0.0671 -2.4018
H 0.3338 0.1889 1.5549
O 0.3304 -2.8960 0.6303
O 1.1079 -2.2811 1.6914
H 0.1236 -2.1094 0.1061
H 1.9786 -2.6388 1.4920